**Electron affinities of radicals (computed, isolated molecules, 298.15 K, ±2 kJ/mol)**

{"radical": "[CH2]C(=O)C(C=O)Cc1cccs1", "anion": "[CH2-]C(=O)C(C=O)Cc1cccs1", "electron_affinity_kj_per_mol": 241.5}
{"radical": "CC(=O)C(C=O)CCC[O]", "anion": "CC(=O)C(C=O)CCC[O-]", "electron_affinity_kj_per_mol": 243.6}
{"radical": "[CH2]C(=O)C(C=O)CO", "anion": "[CH2-]C(=O)C(C=O)CO", "electron_affinity_kj_per_mol": 262.4}
{"radical": "[CH2]C(=O)C(C=O)CCCO", "anion": "[CH2-]C(=O)C(C=O)CCCO", "electron_affinity_kj_per_mol": 267.0}
{"radical": "CC(=O)[C](C=O)Cc1cccs1", "anion": "CC(=O)[C-](C=O)Cc1cccs1", "electron_affinity_kj_per_mol": 284.6}
{"radical": "CC(=O)[C](C=O)CO", "anion": "CC(=O)[C-](C=O)CO", "electron_affinity_kj_per_mol": 291.1}
{"radical": "CC(=O)[C](C=O)CCCO", "anion": "CC(=O)[C-](C=O)CCCO", "electron_affinity_kj_per_mol": 307.4}